Geometry and vibrations, calculated (isolated molecules, Å, at the energy minimum)

CS(=O)(=O)CCCF, C4H9FO2S

Harmonic vibrations (cm^-1): 49, 69, 121, 162, 199, 258, 298, 305, 366, 466, 502, 544, 737, 779, 790, 909, 921, 969, 981, 1064, 1100, 1104, 1182, 1200, 1252, 1300, 1320, 1354, 1377, 1400, 1427, 1460, 1464, 1466, 1493, 1524, 3058, 3060, 3063, 3067, 3111, 3122, 3137, 3169, 3176
Zero-point energy: 85.6 kcal/mol
Entropy at 298.15 K (vibrations below 60 cm^-1 counted as 60): 400.0 J/(mol K)
Rotational constants (GHz): 3.592, 0.857, 0.824

17
CS(=O)(=O)CCCF
C -0.9378 -0.7644 2.4280
S -0.2339 -1.2236 0.8757
O -1.1938 -2.0230 0.1693
H -1.0601 -1.6930 2.9803
F 1.3858 2.3201 -1.4114
C 0.5913 0.0874 -1.3311
H 1.1900 1.2085 -3.0718
H 1.5911 -0.3169 -1.1791
H -1.9037 -0.2957 2.2624
H 0.0186 -0.6438 -1.9042
C 0.6723 1.3658 -2.1275
H 0.5221 0.9878 0.6399
H -1.0802 0.7279 -0.0963
H -0.2534 -0.1026 2.9509
H -0.3167 1.7811 -2.3221
C -0.0743 0.3225 0.0178
O 1.0825 -1.7382 1.1192

CS(=O)(=O)CCCO, C4H10O3S

Harmonic vibrations (cm^-1): 60, 137, 174, 180, 207, 238, 318, 333, 372, 472, 491, 528, 576, 696, 765, 789, 883, 939, 976, 981, 1034, 1081, 1112, 1169, 1185, 1200, 1299, 1334, 1354, 1363, 1387, 1421, 1429, 1454, 1463, 1464, 1483, 1520, 3050, 3054, 3062, 3069, 3100, 3112, 3133, 3168, 3177, 3781
Zero-point energy: 93.7 kcal/mol
Entropy at 298.15 K (vibrations below 60 cm^-1 counted as 60): 390.1 J/(mol K)
Rotational constants (GHz): 3.093, 1.243, 1.149

18
CS(=O)(=O)CCCO
O 0.9091 -1.3430 0.8171
H -0.9001 1.0445 -2.1341
H -1.9860 0.3853 -0.9116
H -0.9730 -1.7903 -1.0286
C -0.9655 0.3526 -1.2940
H -1.2179 -1.2544 -2.6879
H 1.0826 0.0700 3.2367
H 0.3969 1.6064 2.6395
S 0.0856 -0.2146 1.1730
H 1.1465 -1.4929 -1.2624
O -1.2422 -0.4403 1.6647
H 1.0110 0.9503 -0.6197
H -0.3268 1.8412 0.1468
C -0.6548 -1.0619 -1.7761
O 0.7156 -1.2354 -2.0841
H 1.9484 0.9868 1.9746
C -0.0026 0.8711 -0.2292
C 0.9731 0.7246 2.3752

CS(=O)(=O)CCCP(=O)(O)O, C4H11O5PS

Harmonic vibrations (cm^-1): 14, 45, 126, 136, 148, 165, 207, 218, 236, 312, 330, 340, 375, 398, 404, 429, 494, 502, 562, 628, 679, 721, 781, 783, 878, 895, 937, 955, 968, 988, 1003, 1035, 1103, 1126, 1153, 1158, 1176, 1282, 1313, 1321, 1352, 1358, 1372, 1398, 1459, 1462, 1465, 1468, 1489, 3061, 3062, 3064, 3066, 3110, 3119, 3127, 3169, 3178, 3552, 3848
Zero-point energy: 106.5 kcal/mol
Entropy at 298.15 K (vibrations below 60 cm^-1 counted as 60): 464.7 J/(mol K)
Rotational constants (GHz): 1.821, 0.494, 0.472

22
CS(=O)(=O)CCCP(=O)(O)O
S -1.6951 -0.4984 0.3750
O -1.2224 -1.2698 -0.7553
P 2.1062 0.0463 -1.0678
O 0.8754 -0.1129 -2.0354
C -3.1934 0.2839 -0.1243
O -1.9161 -1.1736 1.6180
H 1.3028 1.2898 1.5124
C 1.5770 -0.5945 0.5277
H -3.5757 0.8811 0.6981
H 0.1582 -0.6861 -1.7069
C 0.7160 0.3916 1.3226
H 3.9909 -0.6182 -1.7882
H -0.3961 1.3271 -0.3179
H -1.1058 1.5491 1.2971
C -0.5752 0.8529 0.6476
H -3.8818 -0.5243 -0.3604
H -3.0036 0.8880 -1.0074
H 0.4627 -0.0520 2.2847
H 2.4923 -0.7864 1.0883
H 1.0786 -1.5547 0.3907
O 2.6509 1.4016 -1.0238
O 3.1542 -1.0403 -1.5746

CS(=O)(=O)CCCc1ccc(F)cc1, C10H13FO2S

Harmonic vibrations (cm^-1): 28, 36, 60, 84, 125, 164, 202, 214, 276, 312, 327, 363, 378, 413, 423, 428, 479, 492, 531, 563, 645, 678, 718, 741, 777, 813, 834, 846, 856, 890, 956, 962, 973, 987, 999, 1014, 1036, 1094, 1112, 1160, 1166, 1178, 1188, 1236, 1263, 1289, 1321, 1329, 1341, 1353, 1366, 1386, 1392, 1450, 1454, 1464, 1464, 1488, 1499, 1553, 1643, 1659, 3044, 3054, 3058, 3062, 3096, 3117, 3121, 3167, 3171, 3176, 3192, 3213, 3214
Zero-point energy: 136.0 kcal/mol
Entropy at 298.15 K (vibrations below 60 cm^-1 counted as 60): 487.0 J/(mol K)
Rotational constants (GHz): 1.360, 0.299, 0.271

27
CS(=O)(=O)CCCc1ccc(F)cc1
C -1.1430 1.3235 -0.6968
S -1.7859 -1.2016 -1.5498
H -0.1058 -2.5629 -2.4925
H 0.9187 2.8153 1.2740
C 1.2011 1.7918 1.4870
C -1.1204 1.0783 0.8166
C 2.4931 1.5231 1.9234
H -1.7943 0.2612 1.0681
O -3.0485 -0.7119 -2.0243
H 2.2372 -1.8364 2.2985
H -0.5251 0.4549 -2.5801
C 1.9325 -0.8273 2.0638
H -2.1543 1.5755 -1.0172
C -1.1169 -2.2832 -2.7757
H 0.3142 -0.2323 -1.1685
H -0.0745 -1.3367 1.5006
H -1.1418 -1.7929 -3.7444
C 0.2612 0.7716 1.3308
C 2.8324 0.2117 2.2028
C -0.6358 0.1554 -1.5377
C 0.6437 -0.5373 1.6245
H -1.5011 1.9761 1.3056
O -1.7215 -1.8857 -0.2875
H 3.2252 2.3060 2.0542
H -0.5076 2.1807 -0.9274
H -1.7623 -3.1584 -2.7768
F 4.0791 -0.0585 2.6288

CS(=O)(=O)OCCCC=O, C5H10O4S

Harmonic vibrations (cm^-1): 41, 55, 81, 130, 164, 218, 219, 268, 291, 334, 356, 417, 493, 528, 536, 670, 710, 748, 822, 828, 906, 948, 986, 992, 1004, 1040, 1101, 1140, 1211, 1220, 1264, 1326, 1366, 1381, 1403, 1416, 1422, 1425, 1463, 1466, 1471, 1473, 1511, 1777, 2957, 3038, 3061, 3068, 3082, 3091, 3111, 3146, 3172, 3183
Zero-point energy: 99.4 kcal/mol
Entropy at 298.15 K (vibrations below 60 cm^-1 counted as 60): 435.0 J/(mol K)
Rotational constants (GHz): 2.117, 0.754, 0.714

20
CS(=O)(=O)OCCCC=O
S 0.9927 1.2674 -0.9211
H 1.3674 -1.6316 0.6457
H 3.0330 0.5414 -1.8129
H -3.2442 0.3859 0.0348
C -1.5418 0.1016 1.4260
H -0.7509 -1.8590 1.8019
O -2.4263 -1.4326 -0.1901
H 1.6661 -0.5210 -2.2878
H 0.0556 -1.1286 -0.4464
C 0.5818 -0.8990 0.4773
H -2.1423 0.1890 2.3362
C -0.3756 -0.8469 1.6469
O 1.5286 2.5431 -0.6096
C 2.0000 0.5028 -2.1438
H 0.1759 -0.5548 2.5402
H 1.8670 1.0711 -3.0604
H -1.2056 1.1129 1.1924
O -0.3720 1.1234 -1.3137
C -2.4743 -0.3445 0.3333
O 1.2651 0.3792 0.3511

CS(=O)(=O)OCCCCc1ccccc1, C11H16O3S

Harmonic vibrations (cm^-1): 16, 23, 36, 58, 70, 108, 158, 200, 218, 226, 287, 317, 320, 363, 385, 413, 481, 484, 494, 531, 557, 594, 628, 711, 728, 754, 783, 806, 836, 842, 864, 925, 944, 973, 986, 987, 991, 1001, 1006, 1019, 1048, 1053, 1080, 1114, 1134, 1172, 1190, 1200, 1208, 1231, 1234, 1282, 1324, 1327, 1355, 1366, 1379, 1389, 1392, 1406, 1430, 1464, 1467, 1481, 1486, 1494, 1504, 1527, 1534, 1632, 1654, 3037, 3041, 3046, 3076, 3076, 3080, 3089, 3096, 3135, 3165, 3166, 3181, 3184, 3192, 3194, 3206
Zero-point energy: 162.5 kcal/mol
Entropy at 298.15 K (vibrations below 60 cm^-1 counted as 60): 517.1 J/(mol K)
Rotational constants (GHz): 1.222, 0.260, 0.242

31
CS(=O)(=O)OCCCCc1ccccc1
H -3.1406 1.6300 2.3134
H 1.7151 2.0663 -0.2946
S 3.1049 0.0236 1.3111
O 2.5234 0.1690 -0.1487
O 2.1407 -0.6340 2.1339
C 0.1871 -0.8169 -1.5426
C -3.0647 1.0800 1.3858
C -2.8551 -0.3463 -0.9845
H -0.2759 1.2920 -1.5494
H -2.7836 -0.9061 -1.9089
H 5.0713 -0.6042 0.2137
H -0.4090 -0.9754 -2.4432
O 3.6387 1.2735 1.7399
C -3.9717 0.4455 -0.7469
H -1.1669 0.2104 1.8899
C -4.0784 1.1652 0.4398
C 1.3601 1.0387 -0.2557
H 0.0356 -1.2767 0.5664
H 1.2167 0.8789 -2.3792
H -4.7607 0.4979 -1.4842
H 1.0736 -1.4450 -1.6397
H -0.9097 -2.3159 -0.4754
C -1.9487 0.2832 1.1434
H 3.9860 -1.9985 0.5289
H 4.9284 -1.2743 1.8632
H -4.9465 1.7816 0.6256
C 4.4098 -1.0830 0.9279
H 0.7465 0.9060 0.6339
C -1.8263 -0.4367 -0.0438
C -0.6069 -1.2789 -0.3158
C 0.6069 0.6501 -1.5041